## Computed proton affinities (gas phase, 298.15 K, ±2 kJ/mol)

### CC(=O)CC(C)(C)Cl

| ion formed | atom | proton affinity (kJ/mol) |
| --- | --- | --- |
| CC(=[OH+])CC(C)(C)Cl | O | 846.3 |

### CC(C)(C)OC(O)c1ccccc1O

| ion formed | atom | proton affinity (kJ/mol) |
| --- | --- | --- |
| CC(C)(C)[OH+]C(O)c1ccccc1O | O | 879.9 |

### N#CCOc1cccc(C(=O)O)c1

| ion formed | atom | proton affinity (kJ/mol) |
| --- | --- | --- |
| N#CCOc1cccc(C(O)=[OH+])c1 | O | 825.4 |
| [NH+]#CCOc1cccc(C(=O)O)c1 | N | 777.9 |
| N#CC[OH+]c1cccc(C(=O)O)c1 | O | 722.2 |

### CC(=O)OC1CN1CC(=O)O

| ion formed | atom | proton affinity (kJ/mol) |
| --- | --- | --- |
| CC(=O)OC1C[NH+]1CC(=O)O | N | 923.3 |
| CC(=[OH+])OC1CN1CC(=O)O | O | 897.8 |